Bond strengths (computed, gas phase, 298.15 K, some bonds left out, from a machine-learned potential, ±2 kJ/mol)

O=CCNC(=O)CC(F)(F)F

bond,radicals formed,bond dissociation enthalpy (kJ/mol)
C-C,[CH]=O (formyl radical) + [CH2]NC(=O)CC(F)(F)F,325
C-H,O=C[CH]NC(=O)CC(F)(F)F + [H] (hydrogen atom),340
C-C,O=[C]NCC=O + [CH2]C(F)(F)F,371
C-N,[CH2]C=O + [NH]C(=O)CC(F)(F)F,381
C-H,O=[C]CNC(=O)CC(F)(F)F + [H] (hydrogen atom),382
C-C,[CH2]C(=O)NCC=O + F[C](F)F,396
C-N,[NH]CC=O + O=[C]CC(F)(F)F,414
C-H,O=CCNC(=O)[CH]C(F)(F)F + [H] (hydrogen atom),422
N-H,O=CC[N]C(=O)CC(F)(F)F + [H] (hydrogen atom),467
C-F,O=CCNC(=O)C[C](F)F + [F] (fluorine atom),532

O=CCNC(=O)CCl

bond,radicals formed,bond dissociation enthalpy (kJ/mol)
C-C,[CH]=O (formyl radical) + [CH2]NC(=O)CCl,323
C-Cl,[CH2]C(=O)NCC=O + [Cl] (chlorine atom),333
C-H,O=C[CH]NC(=O)CCl + [H] (hydrogen atom),339
C-C,O=[C]NCC=O + [CH2]Cl,360
C-H,O=[C]CNC(=O)CCl + [H] (hydrogen atom),382
C-N,[CH2]C=O + [NH]C(=O)CCl,386
C-H,O=CCNC(=O)[CH]Cl + [H] (hydrogen atom),389
C-N,[NH]CC=O + O=[C]CCl,415
N-H,O=CC[N]C(=O)CCl + [H] (hydrogen atom),472

O=CCNC(=O)CO

bond,radicals formed,bond dissociation enthalpy (kJ/mol)
C-C,[CH]=O (formyl radical) + [CH2]NC(=O)CO,327
C-H,O=C[CH]NC(=O)CO + [H] (hydrogen atom),338
C-H,O=CCNC(=O)[CH]O + [H] (hydrogen atom),355
C-C,O=[C]NCC=O + [CH2]O,363
C-N,[CH2]C=O + [NH]C(=O)CO,379
C-O,[CH2]C(=O)NCC=O + [OH] (hydroxyl radical),384
C-H,O=[C]CNC(=O)CO + [H] (hydrogen atom),384
C-N,[NH]CC=O + O=[C]CO,418
O-H,[O]CC(=O)NCC=O + [H] (hydrogen atom),444
N-H,O=CC[N]C(=O)CO + [H] (hydrogen atom),460

O=NOCC(=O)NCCl

bond,radicals formed,bond dissociation enthalpy (kJ/mol)
N-O,[N]=O + [O]CC(=O)NCCl,167
C-O,[O]N=O + [CH2]C(=O)NCCl,238
C-Cl,[CH2]NC(=O)CON=O + [Cl] (chlorine atom),325
C-C,[CH2]ON=O + O=[C]NCCl,360
C-H,O=NOCC(=O)N[CH]Cl + [H] (hydrogen atom),397
C-N,[NH]C(=O)CON=O + [CH2]Cl,408
C-N,O=[C]CON=O + [NH]CCl,412
N-H,O=NOCC(=O)[N]CCl + [H] (hydrogen atom),472

O=NOCC(=O)NCF

bond,radicals formed,bond dissociation enthalpy (kJ/mol)
N-O,[N]=O + [O]CC(=O)NCF,167
C-O,[O]N=O + [CH2]C(=O)NCF,231
C-C,[CH2]ON=O + O=[C]NCF,357
C-N,O=[C]CON=O + [NH]CF,410
C-H,O=NOCC(=O)N[CH]F + [H] (hydrogen atom),414
C-N,[NH]C(=O)CON=O + [CH2]F,434
C-F,[CH2]NC(=O)CON=O + [F] (fluorine atom),455
N-H,O=NOCC(=O)[N]CF + [H] (hydrogen atom),469

[N-]=[N+]=CCC(=O)NCC1CC1

bond,radicals formed,bond dissociation enthalpy (kJ/mol)
C-C,[CH2]C=[N+]=[N-] + O=[C]NCC1CC1,285
C-H,[N-]=[N+]=C[CH]C(=O)NCC1CC1 + [H] (hydrogen atom),314
C-C,[CH]=[N+]=[N-] + [CH2]C(=O)NCC1CC1,341
C-H,[N-]=[N+]=CCC(=O)N[CH]C1CC1 + [H] (hydrogen atom),387
C-C,[CH2]NC(=O)CC=[N+]=[N-] + [CH]1CC1,389
C-N,[N-]=[N+]=CCC([NH])=O + [CH2]C1CC1,390
C-H,[N-]=[N+]=[C]CC(=O)NCC1CC1 + [H] (hydrogen atom),399
C-N,[N-]=[N+]=CC[C]=O + [NH]CC1CC1,402
C-H,[N-]=[N+]=CCC(=O)NC[C]1CC1 + [H] (hydrogen atom),446
N-H,[N-]=[N+]=CCC(=O)[N]CC1CC1 + [H] (hydrogen atom),448
C-H,[N-]=[N+]=CCC(=O)NCC1[CH]C1 + [H] (hydrogen atom),456

[N-]=[N+]=CCC(=O)NCCc1ccccc1

bond,radicals formed,bond dissociation enthalpy (kJ/mol)
C-C,[CH2]C=[N+]=[N-] + O=[C]NCCc1ccccc1,295
C-C,[CH2]NC(=O)CC=[N+]=[N-] + [CH2]c1ccccc1 (benzyl radical),313
C-H,[N-]=[N+]=C[CH]C(=O)NCCc1ccccc1 + [H] (hydrogen atom),322
C-C,[CH]=[N+]=[N-] + [CH2]C(=O)NCCc1ccccc1,348
C-H,[N-]=[N+]=CCC(=O)NC[CH]c1ccccc1 + [H] (hydrogen atom),380
C-H,[N-]=[N+]=CCC(=O)N[CH]Cc1ccccc1 + [H] (hydrogen atom),390
C-H,[N-]=[N+]=[C]CC(=O)NCCc1ccccc1 + [H] (hydrogen atom),398
C-N,[N-]=[N+]=CC[C]=O + [NH]CCc1ccccc1,415
C-N,[N-]=[N+]=CCC([NH])=O + [CH2]Cc1ccccc1,416
C-C,[CH2]CNC(=O)CC=[N+]=[N-] + [c]1ccccc1 (phenyl radical),439
N-H,[N-]=[N+]=CCC(=O)[N]CCc1ccccc1 + [H] (hydrogen atom),449
C-H,[N-]=[N+]=CCC(=O)NCCc1c[c]ccc1 + [H] (hydrogen atom),470
C-H,[N-]=[N+]=CCC(=O)NCCc1[c]cccc1 + [H] (hydrogen atom),472
C-H,[N-]=[N+]=CCC(=O)NCCc1cc[c]cc1 + [H] (hydrogen atom),473

[N-]=[N+]=NC(=O)CC(=O)NCBr

bond,radicals formed,bond dissociation enthalpy (kJ/mol)
C-Br,[CH2]NC(=O)CC(=O)N=[N+]=[N-] + [Br] (bromine atom),268
C-N,[N]=[N+]=[N-] + O=[C]CC(=O)NCBr,332
C-C,[CH2]C(=O)N=[N+]=[N-] + O=[C]NCBr,353
C-C,[N-]=[N+]=N[C]=O + [CH2]C(=O)NCBr,360
C-H,[N-]=[N+]=NC(=O)[CH]C(=O)NCBr + [H] (hydrogen atom),384
C-H,[N-]=[N+]=NC(=O)CC(=O)N[CH]Br + [H] (hydrogen atom),402
C-N,[N-]=[N+]=NC(=O)CC([NH])=O + [CH2]Br,411
C-N,[N-]=[N+]=NC(=O)C[C]=O + [NH]CBr,416
N-H,[N-]=[N+]=NC(=O)CC(=O)[N]CBr + [H] (hydrogen atom),467